## Calculated reaction enthalpies from bond strengths (gas phase, 298.15 K, bond dissociation enthalpies in kcal/mol, ±0.6 kcal/mol)

COC(=O)C(C)CCC(C)(C)C + BrBr → CC(C)(C)CCBr + COC(=O)C(C)Br; broken C-C in COC(=O)C(C)CCC(C)(C)C 81.7, Br-Br in BrBr 46.0; formed C-Br in CC(C)(C)CCBr 70.6, C-Br in COC(=O)C(C)Br 61.4; ΔH 127.7 - 132.0 = -4.3 kcal/mol